**Computed electron affinities of radicals (gas phase, 298.15 K, ±3 kJ/mol)**

radical,anion,electron affinity (kJ/mol)
[O]P(=O)(O)OC(CO)Cc1ccccc1,O=P([O-])(O)OC(CO)Cc1ccccc1,461